Geometry of CP(C)/C=C/[C@@H]1C[C@H]1c1ccncc1, C12H16NP (calculated, gas phase, Å, at the energy minimum)

30
C12H16NP
C -0.7879 -1.1314 4.6364
P -0.6563 0.4275 3.6688
C -2.4504 0.8144 3.5459
C -0.4003 -0.2800 2.0217
C 0.6028 0.1145 1.2289
C 0.8649 -0.4175 -0.1156
C 2.2746 -0.4825 -0.6287
C 1.3383 0.5441 -1.1975
C 0.8004 0.4178 -2.5677
C 0.5963 -0.8127 -3.1924
C 0.0704 -0.8447 -4.4761
N -0.2612 0.2427 -5.1783
C -0.0620 1.4172 -4.5765
C 0.4557 1.5544 -3.2950
H -1.1278 -0.9008 5.6458
H 0.1920 -1.6005 4.7061
H -1.4878 -1.8336 4.1804
H -2.5958 1.6677 2.8860
H -3.0233 -0.0328 3.1656
H -2.8274 1.0796 4.5334
H -1.0821 -1.0530 1.6683
H 1.2828 0.8852 1.5835
H 0.1887 -1.1904 -0.4568
H 3.0575 -0.1295 0.0259
H 2.5436 -1.3154 -1.2611
H 1.4931 1.5626 -0.8683
H 0.8387 -1.7432 -2.6970
H -0.0937 -1.7946 -4.9688
H -0.3314 2.2956 -5.1487
H 0.5877 2.5394 -2.8681

Rotational constants (GHz): 1.497, 0.205, 0.197